Calculated positions (Å), relaxed molecules. Atoms in the order of the SMILES, hydrogens last

C[S@](=O)[C@@H]1N[C@H]1CF

C1: at (2.008, 1.081, 0.348)
S2: at (0.526, 1.354, 1.321)
O3: at (0.514, 0.341, 2.408)
C4: at (-0.624, 0.715, 0.092)
N5: at (-1.773, -0.001, 0.625)
C6: at (-0.704, -0.748, -0.057)
C7: at (-1.083, -1.333, -1.376)
F8: at (0.042, -1.393, -2.190)
H9: at (2.088, 0.019, 0.126)
H10: at (1.939, 1.665, -0.569)
H11: at (2.853, 1.416, 0.943)
H12: at (-0.811, 1.385, -0.739)
H13: at (-1.634, -0.119, 1.628)
H14: at (-0.046, -1.330, 0.577)
H15: at (-1.829, -0.709, -1.864)
H16: at (-1.466, -2.348, -1.271)

Bonds of each atom but hydrogen, with their lengths:
C1: S2 1.794, H9 1.088, H10 1.089, H11 1.086
S2: C1 1.794, O3 1.486, C4 1.800
O3: S2 1.486
C4: S2 1.800, N5 1.455, C6 1.473, H12 1.084
N5: C4 1.455, C6 1.472, H13 1.019
C6: C4 1.473, N5 1.472, C7 1.492, H14 1.083
C7: C6 1.492, F8 1.390, H15 1.088, H16 1.090
F8: C7 1.390

C[S@](=O)[C@@H](CN)CS

C1: at (-0.856, 1.097, 2.253)
S2: at (-0.725, 1.481, 0.505)
O3: at (-1.998, 1.025, -0.120)
C4: at (0.563, 0.253, 0.072)
C5: at (-0.019, -1.158, -0.006)
N6: at (-0.726, -1.364, -1.264)
C7: at (1.197, 0.726, -1.231)
S8: at (2.527, -0.352, -1.818)
H9: at (-1.645, 1.734, 2.645)
H10: at (-1.126, 0.052, 2.384)
H11: at (0.088, 1.327, 2.745)
H12: at (1.301, 0.306, 0.876)
H13: at (-0.635, -1.344, 0.879)
H14: at (0.819, -1.855, 0.037)
H15: at (-1.012, -2.330, -1.341)
H16: at (-1.563, -0.793, -1.262)
H17: at (0.447, 0.808, -2.014)
H18: at (1.651, 1.706, -1.087)
H19: at (1.711, -1.319, -2.251)

Bonds of each atom but hydrogen, with their lengths:
C1: S2 1.794, H9 1.087, H10 1.087, H11 1.089
S2: C1 1.794, O3 1.490, C4 1.832
O3: S2 1.490
C4: S2 1.832, C5 1.528, C7 1.524, H12 1.093
C5: C4 1.528, N6 1.458, H13 1.094, H14 1.091
N6: C5 1.458, H15 1.010, H16 1.013
C7: C4 1.524, S8 1.810, H17 1.087, H18 1.090
S8: C7 1.810, H19 1.337

C4 [C@@H]: H12, C5, C7 clockwise seen from S2

C[Si](C)(C)/C=C/[C@H](O)CC#N

C1: at (-0.284, -2.789, -1.543)
Si2: at (-0.850, -1.106, -0.966)
C3: at (-1.495, -0.124, -2.415)
C4: at (-2.172, -1.280, 0.340)
C5: at (0.610, -0.197, -0.238)
C6: at (0.633, 0.349, 0.985)
C7: at (1.781, 1.139, 1.532)
O8: at (2.177, 0.676, 2.816)
C9: at (1.402, 2.603, 1.759)
C10: at (1.086, 3.279, 0.503)
N11: at (0.847, 3.795, -0.503)
H12: at (0.088, -3.387, -0.710)
H13: at (0.517, -2.703, -2.278)
H14: at (-1.104, -3.338, -2.010)
H15: at (-2.347, -0.628, -2.876)
H16: at (-0.728, -0.001, -3.180)
H17: at (-1.816, 0.870, -2.103)
H18: at (-1.811, -1.839, 1.204)
H19: at (-2.519, -0.306, 0.688)
H20: at (-3.035, -1.812, -0.062)
H21: at (1.501, -0.054, -0.850)
H22: at (-0.218, 0.259, 1.656)
H23: at (2.620, 1.095, 0.829)
H24: at (2.339, -0.267, 2.752)
H25: at (0.542, 2.654, 2.425)
H26: at (2.233, 3.114, 2.243)

Bonds of each atom but hydrogen, with their lengths:
C1: Si2 1.867, H12 1.091, H13 1.091, H14 1.092
Si2: C1 1.867, C3 1.865, C4 1.866, C5 1.868
C3: Si2 1.865, H15 1.092, H16 1.090, H17 1.090
C4: Si2 1.866, H18 1.091, H19 1.091, H20 1.091
C5: Si2 1.868, C6 1.340, H21 1.090
C6: C5 1.340, C7 1.497, H22 1.087
C7: C6 1.497, O8 1.421, C9 1.529, H23 1.095
O8: C7 1.421, H24 0.959
C9: C7 1.529, C10 1.461, H25 1.089, H26 1.089
C10: C9 1.461, N11 1.156
N11: C10 1.156

C7 [C@H]: H23, O8, C9 anticlockwise seen from C6
C5=C6 E: Si2 and C7 on opposite sides

COc1cccnc1SC

C1: at (1.444, -2.388, -1.271)
O2: at (0.459, -1.372, -1.236)
C3: at (0.451, -0.570, -0.146)
C4: at (1.311, -0.657, 0.930)
C5: at (1.162, 0.258, 1.977)
C6: at (0.167, 1.208, 1.896)
N7: at (-0.675, 1.301, 0.853)
C8: at (-0.540, 0.440, -0.139)
S9: at (-1.612, 0.517, -1.529)
C10: at (-2.631, 1.915, -1.044)
H11: at (1.295, -2.916, -2.206)
H12: at (2.448, -1.961, -1.247)
H13: at (1.323, -3.080, -0.436)
H14: at (2.083, -1.410, 0.968)
H15: at (1.816, 0.220, 2.836)
H16: at (0.020, 1.932, 2.686)
H17: at (-3.157, 1.703, -0.118)
H18: at (-3.340, 2.054, -1.856)
H19: at (-2.024, 2.806, -0.919)

Bonds of each atom but hydrogen, with their lengths:
C1: O2 1.416, H11 1.084, H12 1.091, H13 1.091
O2: C1 1.416, C3 1.353
C3: O2 1.353, C4 1.380, C8 1.415
C4: C3 1.380, C5 1.398, H14 1.079
C5: C4 1.398, C6 1.378, H15 1.080
C6: C5 1.378, N7 1.344, H16 1.082
N7: C6 1.344, C8 1.320
C8: C3 1.415, N7 1.320, S9 1.757
S9: C8 1.757, C10 1.797
C10: S9 1.797, H17 1.086, H18 1.087, H19 1.085